Geometry (calculated, gas phase, Å, at the energy minimum)

36
C12H19ClO4
C 0.811 1.584 -0.101
O 0.115 -1.374 0.743
C -3.442 -2.921 -0.490
C 1.427 -0.199 -1.731
H -0.866 2.018 1.976
H 3.017 3.111 0.476
H -1.482 -1.493 2.029
C 3.205 2.049 0.648
C -1.029 1.012 1.595
C 0.090 -0.894 -1.583
C -2.025 -1.076 -0.388
H 0.525 1.657 -2.246
O -2.955 -0.354 -0.646
H -2.100 0.789 1.646
O -2.122 -2.403 -0.278
O -0.321 0.135 2.466
C 1.270 1.293 -1.533
H -4.128 -2.514 0.249
H 2.158 -0.615 -1.042
C -0.427 -1.182 2.029
H -0.569 -0.537 -2.378
C 1.909 1.301 0.935
C -0.543 0.889 0.153
H 3.887 1.967 1.494
Cl 2.075 -0.542 -3.370
H 2.102 0.231 1.008
H 0.607 2.659 -0.044
H -3.794 -2.660 -1.484
H 0.192 -1.974 -1.683
H 2.203 1.805 -1.755
H -1.284 1.383 -0.479
H 3.724 1.658 -0.226
H 0.153 -1.800 2.706
H -3.352 -3.995 -0.380
C -0.568 -0.600 -0.232
H 1.540 1.595 1.917
SMILES: CC[C@H]1C[C@H](Cl)C[C@@]2(C(=O)OC)OCOC[C@@H]12

36
C12H19ClO4
C -2.206 -0.419 -0.972
H 1.981 0.290 -0.393
H -0.709 0.665 0.973
C -0.494 -1.970 -0.164
C -0.079 0.612 -2.723
H 2.514 -1.358 1.365
H -4.647 -1.004 -0.269
H 0.253 2.680 -0.270
O -0.043 -0.620 -2.039
H -1.082 -2.043 0.752
C 1.476 -1.143 1.115
O -2.792 -0.570 -2.010
H 0.511 0.477 -3.622
H 3.667 1.982 2.475
Cl 1.143 -3.828 0.904
H -0.857 -2.716 -0.871
H -1.244 2.055 -0.969
C 1.863 1.311 1.488
C -0.691 -0.585 -0.778
H 3.959 1.056 1.005
C 1.356 0.254 0.504
H 1.750 2.301 1.047
O -2.815 -0.141 0.192
H -4.584 0.117 1.121
H 0.899 -1.193 2.045
C 0.963 -2.201 0.165
C -0.092 0.550 0.079
C 3.323 1.132 1.888
H 3.475 0.237 2.489
H -4.542 0.741 -0.553
C -4.245 -0.068 0.109
H 1.559 -2.226 -0.744
C -0.191 1.821 -0.763
H 1.230 1.292 2.381
H -1.115 0.865 -2.966
O 0.506 1.648 -1.987
SMILES: CC[C@H]1C[C@@H](Cl)C[C@]2(C(=O)OC)OCOC[C@H]12

40
C14H23F3
H -1.557 1.811 -1.136
H 1.651 -3.787 -2.604
C 1.804 -0.834 -0.932
H 1.102 3.468 -0.737
F 0.211 4.495 0.713
H 3.137 -3.085 -1.969
C 2.313 -3.759 -1.738
H 2.731 -4.755 -1.605
H -1.237 -0.324 -0.463
H -0.750 -2.442 0.734
C -1.712 -0.047 1.585
F 2.102 1.476 -1.209
H -1.560 3.467 -0.572
H 0.415 0.579 -1.796
C -1.514 2.431 -0.237
H -1.256 0.465 2.437
H -0.427 2.301 1.591
H 2.311 -0.983 -1.885
H -2.054 -1.013 1.962
C -0.679 -0.303 0.482
H -2.609 2.787 1.554
F 1.887 3.145 1.062
H 1.128 0.655 1.153
C 1.117 0.516 -0.959
C 0.837 -1.979 -0.640
C -2.940 0.712 1.076
C 0.782 3.324 0.291
H 0.816 -4.075 -0.232
H -3.336 0.155 0.222
C -0.202 2.199 0.525
C 1.557 -3.316 -0.492
C 0.004 -1.663 0.599
C -2.725 2.168 0.660
H 0.642 -1.680 1.490
H 0.145 -2.061 -1.488
H 2.573 -0.797 -0.154
H 2.245 -3.253 0.356
H -3.719 0.690 1.841
C 0.396 0.795 0.351
H -3.630 2.517 0.161
SMILES: CC[C@H]1C[C@H]2CCCC[C@H](C(F)F)[C@@H]2[C@@H](F)C1

53
C18H29F2NO3
H -2.527 3.341 1.574
C -1.868 0.086 0.474
C 4.184 -1.265 -0.459
C 2.683 -1.536 -0.508
H -0.987 -2.611 -0.250
C -2.610 0.094 -0.880
C 0.409 -1.201 0.622
C -2.385 2.595 0.793
C 0.034 -2.265 -0.420
C -2.399 1.328 -1.754
H 2.291 -1.032 -1.398
O 0.215 1.059 -0.165
H 2.653 -2.507 2.034
H -1.543 1.269 2.250
H 1.061 -1.878 3.802
F 0.563 -4.445 -1.173
C -2.265 1.221 1.430
C 0.987 -3.433 -0.309
H 3.118 -3.609 -0.045
O -3.549 2.646 -0.028
H -3.135 5.551 -2.469
H -3.676 -0.032 -0.672
H 0.086 -1.847 -1.428
H -0.849 -1.521 2.299
C 2.417 -3.040 -0.658
H 4.606 -1.758 0.422
H -1.369 1.675 -1.694
H -3.770 5.064 -0.880
O -2.765 3.626 -1.990
H -4.590 4.535 -2.363
C -3.618 4.753 -1.913
H 4.082 0.733 -1.289
C 2.369 -1.454 2.062
H 4.222 0.705 0.464
H 3.188 -0.884 2.494
N 0.090 -1.697 1.973
C -3.323 2.483 -1.405
C 1.937 -0.938 0.683
H 5.627 0.347 -0.531
H 2.067 0.142 0.660
H -1.494 2.863 0.227
H 0.922 -3.846 0.697
H 4.644 -1.749 -1.324
H -3.238 0.984 1.866
H -2.298 -0.791 -1.437
C 1.104 -1.312 2.875
H -2.145 -0.857 0.950
H -2.585 1.075 -2.798
C 4.549 0.213 -0.451
C -0.360 0.086 0.274
H 2.597 -3.333 -1.693
H -4.329 2.319 -1.806
F 0.971 0.045 3.261
SMILES: CC[C@H]1C[C@H](F)C[C@@]2(C(=O)[C@H]3CCO[C@@H](OC)CC3)N[C@H](F)C[C@@H]12

53
C18H29F2NO3
H -3.257 -0.094 -2.842
C 1.517 0.304 0.474
H 3.129 0.477 1.758
C -3.626 -0.698 -5.292
C 1.583 -0.246 3.027
H -4.482 -0.908 -4.642
C 2.195 2.567 0.447
H 0.094 -1.502 2.068
H -2.414 -0.764 -0.666
H -0.688 2.295 -1.375
H -0.756 -2.480 -2.539
H 3.001 -1.019 -0.348
H 0.956 1.312 4.351
F 1.651 -3.298 0.879
H 3.184 3.004 0.315
C 0.556 0.366 3.978
H 2.472 -0.458 3.631
C -1.441 -1.074 -1.051
H -0.822 1.528 -3.675
C 0.246 -0.541 5.162
H 2.885 1.135 -0.862
H -2.352 2.280 -3.234
H 1.127 -2.367 3.196
H -1.054 -1.806 -0.337
C 2.052 0.659 1.869
H -0.252 -1.457 4.846
H -2.190 1.510 -0.935
C -1.704 1.425 -3.041
C -0.007 0.422 0.288
H 0.853 2.453 2.117
C 2.029 -2.024 1.304
C -1.578 -1.779 -2.400
H 0.297 -0.006 -1.790
H -0.411 -0.040 5.870
H 3.049 -2.126 1.681
C -1.305 1.417 -1.569
C 1.881 2.173 1.897
C -0.537 0.169 -1.110
H 1.157 -0.823 5.693
O -1.497 -0.912 -3.515
C 2.000 -1.092 0.084
H -2.514 -2.348 -2.428
H -3.986 -0.405 -6.273
H 1.361 -1.551 -0.669
C 1.118 -1.588 2.435
H -0.355 0.599 3.432
O -0.756 0.736 1.188
N 2.045 1.388 -0.364
H -3.013 -1.595 -5.378
F 1.299 3.550 0.031
C -2.411 0.169 -3.498
H 2.541 2.677 2.601
O -2.873 0.388 -4.789
SMILES: CC[C@H]1C[C@@H](F)C[C@]2(C(=O)[C@H]3CCO[C@H](OC)CC3)N[C@@H](F)C[C@@H]12

22
C7H13FO
H -0.125 -2.002 1.982
H 0.037 2.083 2.233
C 0.426 1.923 0.117
C -0.175 2.633 1.320
H 0.229 3.640 1.422
H 1.513 -0.137 -1.283
C -0.368 -1.525 1.035
O 0.217 -0.235 1.074
H 1.511 1.848 0.223
H -1.457 -1.435 0.960
H 0.232 2.493 -0.795
H 0.113 0.404 -2.219
H -1.257 2.714 1.218
C 0.421 -0.144 -1.328
C -0.051 -1.580 -1.432
C -0.126 0.528 -0.077
F -1.427 -1.568 -1.699
C 0.170 -2.330 -0.136
H 0.417 -2.091 -2.273
H -1.222 0.575 -0.148
H -0.317 -3.304 -0.190
H 1.241 -2.489 -0.003
SMILES: CC[C@H]1C[C@H](F)CCO1